## Acidities of CC(=O)NC1(OC(=O)c2ccccc2)CCc2ncnnc2N1, computed (isolated molecules, 298.15 K, machine-learned potential, ±0.8 kcal/mol)

| ion formed | atom | deprotonation enthalpy (kcal/mol) |
| --- | --- | --- |
| CC(=O)[N-]C1(OC(=O)c2ccccc2)CCc2ncnnc2N1 | N | 336.0 |
| CC(=O)NC1(OC(=O)c2ccccc2)CCc2ncnnc2[N-]1 | N | 339.8 |
| [CH2-]C(=O)NC1(OC(=O)c2ccccc2)CCc2ncnnc2N1 | C | 353.8 |